## Geometry and vibrations (calculated, isolated molecules, Å, at the energy minimum)

### O=C(Nc1nnsn1)[C@@]12CCCN[C@@H]1[C@H]1NCNCC[C@@H]1CN2, C13H22N8OS

Frequencies (harmonic, cm-1): 25, 32, 57, 67, 75, 92, 123, 137, 156, 170, 209, 231, 274, 298, 315, 325, 332, 359, 368, 374, 400, 412, 426, 436, 465, 502, 513, 546, 560, 568, 620, 626, 642, 680, 724, 746, 753, 761, 795, 814, 822, 845, 855, 866, 871, 889, 897, 901, 917, 944, 950, 964, 978, 1003, 1012, 1030, 1046, 1054, 1081, 1098, 1103, 1121, 1126, 1147, 1157, 1171, 1182, 1185, 1188, 1198, 1203, 1216, 1239, 1243, 1268, 1276, 1281, 1303, 1309, 1319, 1330, 1341, 1345, 1362, 1369, 1376, 1380, 1383, 1392, 1402, 1413, 1428, 1430, 1471, 1489, 1492, 1495, 1499, 1500, 1506, 1514, 1518, 1522, 1526, 1559, 1599, 1768, 2960, 2963, 2964, 2978, 3000, 3028, 3030, 3041, 3049, 3050, 3073, 3080, 3085, 3086, 3092, 3094, 3100, 3270, 3483, 3504, 3518, 3545
Zero-point energy: 239.7 kcal/mol
Entropy at 298.15 K (vibrations below 60 cm^-1 counted as 60): 595.5 J/(mol K)
Rotational constants (GHz): 0.564, 0.126, 0.119

45
O=C(Nc1nnsn1)[C@@]12CCCN[C@@H]1[C@H]1NCNCC[C@@H]1CN2 C13H22N8OS
O 2.4325 -0.2049 2.6275
C 1.3075 0.0645 2.2690
N 0.4513 0.8877 2.9635
C 0.7077 1.5207 4.1541
N -0.2893 2.3532 4.6226
N 0.0492 2.8908 5.7452
S 1.5563 2.3578 6.1683
N 1.7969 1.4037 4.8817
C 0.7097 -0.5375 0.9777
C -0.0317 -1.8402 1.3417
C -1.3897 -1.6300 1.9955
C -2.2159 -0.6948 1.1327
N -1.4992 0.5738 0.9885
C -0.2265 0.4682 0.2733
C -0.3244 0.1366 -1.2195
N -1.3770 0.9508 -1.8253
C -1.8109 0.4758 -3.1213
N -0.7487 0.3759 -4.1186
C 0.0827 -0.8175 -3.9550
C 1.3007 -0.5827 -3.0598
C 1.0608 0.3471 -1.8698
C 2.1711 0.1803 -0.8259
N 1.7953 -0.9057 0.0706
H -0.4723 1.0400 2.5437
H 0.6299 -2.4449 1.9648
H -0.1630 -2.3832 0.4042
H -1.2866 -1.2058 2.9956
H -1.8975 -2.5889 2.1014
H -2.4166 -1.1673 0.1621
H -3.1762 -0.4790 1.5987
H -2.0772 1.2145 0.4577
H 0.2277 1.4639 0.3405
H -0.6262 -0.9084 -1.3289
H -1.0226 1.8947 -1.9415
H -2.2918 -0.4987 -2.9575
H -2.5621 1.1681 -3.4986
H -1.1675 0.3762 -5.0380
H 0.4274 -1.1374 -4.9380
H -0.5171 -1.6441 -3.5498
H 2.1141 -0.1640 -3.6558
H 1.6422 -1.5492 -2.6797
H 1.0803 1.3789 -2.2317
H 2.3562 1.1237 -0.2948
H 3.1046 -0.0910 -1.3187
H 2.5859 -1.1717 0.6475

### O=C(Nc1nnsn1)[C@@]12CCCN[C@@H]1[C@H]1NCNCC[C@H]1CN2, C13H22N8OS

Frequencies (harmonic, cm-1): 22, 31, 56, 64, 75, 98, 114, 144, 176, 184, 212, 221, 262, 275, 291, 309, 312, 357, 362, 372, 382, 405, 417, 439, 504, 506, 513, 546, 549, 583, 592, 618, 628, 643, 680, 739, 742, 748, 772, 780, 791, 805, 842, 846, 854, 872, 882, 900, 911, 929, 941, 945, 966, 999, 1024, 1038, 1053, 1059, 1071, 1074, 1088, 1100, 1130, 1148, 1159, 1163, 1175, 1187, 1192, 1207, 1215, 1230, 1240, 1241, 1266, 1270, 1292, 1308, 1322, 1323, 1335, 1349, 1351, 1364, 1374, 1376, 1383, 1384, 1392, 1403, 1415, 1425, 1437, 1474, 1487, 1488, 1490, 1493, 1504, 1504, 1507, 1508, 1516, 1527, 1528, 1572, 1767, 2926, 2957, 2959, 3012, 3013, 3017, 3027, 3035, 3040, 3041, 3066, 3067, 3069, 3075, 3088, 3090, 3098, 3511, 3525, 3526, 3526, 3562
Zero-point energy: 239.3 kcal/mol
Entropy at 298.15 K (vibrations below 60 cm^-1 counted as 60): 598.9 J/(mol K)
Rotational constants (GHz): 0.502, 0.127, 0.113

45
O=C(Nc1nnsn1)[C@@]12CCCN[C@@H]1[C@H]1NCNCC[C@H]1CN2 C13H22N8OS
O 1.9629 2.2832 0.0029
C 1.1016 1.9588 -0.7853
N 0.4744 2.8278 -1.6468
C 0.7100 4.1704 -1.7952
N -0.1416 4.8482 -2.6420
N 0.1806 6.0957 -2.7159
S 1.4953 6.3733 -1.7533
N 1.6729 4.8549 -1.2184
C 0.6230 0.5084 -0.9568
C 1.5728 -0.1885 -1.9474
C 2.9467 -0.4793 -1.3609
C 2.7875 -1.2548 -0.0583
N 1.9795 -0.5359 0.9193
C 0.6524 -0.1871 0.4361
C -0.3108 -1.3817 0.3799
N 0.0058 -2.3250 1.4308
C -1.0207 -3.1801 1.9516
N -1.8571 -2.5603 2.9756
C -2.9155 -1.7152 2.4492
C -2.3719 -0.5070 1.7016
C -1.7553 -0.8156 0.3385
C -1.7665 0.4636 -0.5222
N -0.7239 0.5093 -1.5458
H -0.2971 2.4213 -2.1635
H 1.1095 -1.1404 -2.2266
H 1.6375 0.4131 -2.8569
H 3.4810 0.4522 -1.1650
H 3.5346 -1.0521 -2.0801
H 3.7585 -1.4586 0.3915
H 2.3095 -2.2195 -0.2474
H 2.4460 0.3333 1.1483
H 0.2568 0.5163 1.1739
H -0.1612 -1.8933 -0.5801
H 0.5691 -1.8997 2.1529
H -1.6142 -3.5486 1.1020
H -0.5463 -4.0446 2.4172
H -2.2583 -3.2824 3.5595
H -3.5155 -1.3713 3.2921
H -3.5877 -2.2653 1.7706
H -1.6496 0.0138 2.3356
H -3.2065 0.1817 1.5389
H -2.3897 -1.5598 -0.1540
H -2.7367 0.5897 -1.0023
H -1.6242 1.3359 0.1220
H -0.8176 -0.2845 -2.1660

### O=C(Nc1nnsn1)[C@@]12CCCN[C@H]1[C@@H]1NCNCC[C@H]1CN2, C13H22N8OS

Frequencies (harmonic, cm-1): 22, 32, 52, 74, 88, 102, 141, 151, 165, 195, 210, 225, 266, 294, 304, 323, 329, 346, 354, 372, 376, 395, 424, 433, 462, 491, 518, 530, 546, 567, 584, 619, 626, 656, 720, 733, 748, 761, 772, 829, 842, 847, 855, 862, 878, 898, 906, 908, 930, 943, 945, 972, 987, 1009, 1014, 1022, 1048, 1063, 1083, 1104, 1124, 1131, 1136, 1156, 1164, 1166, 1172, 1192, 1194, 1199, 1206, 1214, 1226, 1248, 1250, 1271, 1287, 1303, 1307, 1315, 1330, 1340, 1346, 1360, 1366, 1370, 1381, 1391, 1398, 1402, 1412, 1420, 1427, 1466, 1476, 1482, 1492, 1498, 1504, 1507, 1512, 1513, 1518, 1526, 1556, 1593, 1763, 2931, 2960, 2961, 2969, 2974, 2990, 3023, 3035, 3049, 3054, 3061, 3070, 3079, 3081, 3086, 3092, 3099, 3225, 3502, 3511, 3534, 3556
Zero-point energy: 239.3 kcal/mol
Entropy at 298.15 K (vibrations below 60 cm^-1 counted as 60): 591.7 J/(mol K)
Rotational constants (GHz): 0.320, 0.183, 0.156

45
O=C(Nc1nnsn1)[C@@]12CCCN[C@H]1[C@@H]1NCNCC[C@H]1CN2 C13H22N8OS
O -1.0125 -1.1277 -2.7908
C -0.1882 -0.9254 -1.9264
N 0.9220 -0.1323 -2.0911
C 1.2807 0.5539 -3.2231
N 2.4663 1.2590 -3.1513
N 2.7071 1.8707 -4.2609
S 1.4834 1.5573 -5.3288
N 0.6075 0.6074 -4.3520
C -0.3250 -1.6104 -0.5405
C 0.2970 -3.0090 -0.6561
C 1.8217 -2.9592 -0.7319
C 2.3969 -2.1398 0.4161
N 1.7921 -0.8073 0.4202
C 0.3517 -0.8931 0.6338
C -0.2353 0.4854 0.9193
N 0.4398 1.0165 2.1040
C 0.5873 2.4543 2.1759
N -0.5626 3.1716 1.6424
C -1.8509 2.7279 2.1626
C -2.4803 1.6989 1.2298
C -1.7543 0.3605 1.1053
C -2.3726 -0.4337 -0.0416
N -1.7317 -1.7379 -0.1969
H 1.5676 -0.1048 -1.2915
H -0.1227 -3.5207 -1.5242
H -0.0142 -3.5579 0.2357
H 2.2235 -3.9719 -0.6931
H 2.1412 -2.5246 -1.6806
H 3.4754 -2.0331 0.3085
H 2.1995 -2.6618 1.3633
H 2.1668 -0.2395 1.1723
H 0.1289 -1.5264 1.5086
H -0.0182 1.1568 0.0847
H -0.0314 0.6763 2.9311
H 0.7859 2.6852 3.2304
H 1.4571 2.7651 1.5942
H -0.4347 4.1647 1.7726
H -2.5138 3.5914 2.2142
H -1.7712 2.3310 3.1847
H -2.5357 2.1609 0.2410
H -3.5070 1.5032 1.5515
H -1.9044 -0.2161 2.0274
H -2.3114 0.1683 -0.9592
H -3.4308 -0.6002 0.1629
H -2.1904 -2.2339 -0.9527

### CN[C@@H](O[C@@]1(Br)CCC[C@H](C(F)F)S1)S(=O)(=O)c1ccccc1, C14H18BrF2NO3S2

Frequencies (harmonic, cm-1): 13, 16, 34, 40, 50, 64, 93, 104, 116, 130, 142, 162, 180, 193, 209, 215, 229, 237, 252, 293, 299, 316, 331, 343, 376, 388, 406, 407, 429, 452, 461, 474, 519, 530, 558, 578, 606, 621, 643, 696, 700, 729, 739, 747, 763, 811, 863, 875, 883, 940, 951, 963, 988, 997, 1014, 1016, 1022, 1034, 1045, 1069, 1099, 1103, 1108, 1115, 1127, 1144, 1158, 1158, 1165, 1177, 1191, 1200, 1203, 1237, 1261, 1275, 1281, 1300, 1327, 1340, 1346, 1358, 1375, 1377, 1385, 1390, 1402, 1435, 1468, 1475, 1481, 1490, 1497, 1499, 1512, 1516, 1544, 1632, 1636, 3021, 3034, 3051, 3061, 3086, 3088, 3089, 3100, 3108, 3119, 3134, 3135, 3187, 3194, 3203, 3211, 3218, 3562
Zero-point energy: 198.3 kcal/mol
Entropy at 298.15 K (vibrations below 60 cm^-1 counted as 60): 671.0 J/(mol K)
Rotational constants (GHz): 0.223, 0.161, 0.119

41
CN[C@@H](O[C@@]1(Br)CCC[C@H](C(F)F)S1)S(=O)(=O)c1ccccc1 C14H18BrF2NO3S2
C 0.3335 -1.2252 -3.5489
N 0.2083 -0.0108 -2.7585
C 0.2688 -0.0975 -1.3608
O 1.5690 -0.3154 -0.8006
C 1.7858 -1.3868 0.0531
Br 1.6535 -3.1018 -0.9709
C 3.2059 -1.2584 0.5636
C 3.3441 -0.1188 1.5677
C 2.5559 -0.3867 2.8428
C 1.0549 -0.4135 2.5987
C 0.3161 -0.7872 3.8629
F -1.0265 -0.8022 3.6452
F 0.5509 0.1519 4.8153
S 0.5600 -1.6661 1.3634
S -0.2593 1.5541 -0.7613
O 0.0549 1.6591 0.6330
O 0.2584 2.5229 -1.6845
C -2.0064 1.4620 -0.9267
C -2.6128 1.9637 -2.0725
C -3.9946 1.8781 -2.1892
C -4.7441 1.2891 -1.1750
C -4.1224 0.7871 -0.0353
C -2.7422 0.8737 0.0985
H -0.3766 -1.9642 -3.1834
H 0.0784 -0.9868 -4.5790
H 1.3305 -1.6661 -3.5187
H 0.7690 0.7574 -3.0994
H -0.4316 -0.8370 -0.9698
H 3.4902 -2.2037 1.0241
H 3.8442 -1.0917 -0.3042
H 4.3998 -0.0039 1.8129
H 3.0109 0.8164 1.1143
H 2.8735 -1.3392 3.2781
H 2.7587 0.3951 3.5755
H 0.6978 0.5602 2.2726
H 0.6029 -1.7595 4.2649
H -2.0045 2.4152 -2.8421
H -4.4854 2.2707 -3.0680
H -5.8186 1.2237 -1.2717
H -4.7106 0.3369 0.7510
H -2.2400 0.5054 0.9829

### NC[C@@H]1C=C(Br)C1, C5H8BrN

Frequencies (harmonic, cm-1): 76, 112, 208, 264, 279, 312, 374, 450, 490, 764, 819, 865, 882, 900, 961, 998, 1067, 1090, 1109, 1137, 1192, 1206, 1218, 1274, 1336, 1389, 1394, 1477, 1499, 1622, 1664, 3036, 3043, 3060, 3084, 3121, 3228, 3499, 3585
Zero-point energy: 77.3 kcal/mol
Entropy at 298.15 K (vibrations below 60 cm^-1 counted as 60): 369.0 J/(mol K)
Rotational constants (GHz): 7.154, 0.646, 0.623

15
NC[C@@H]1C=C(Br)C1 C5H8BrN
N -2.1442 0.9377 -0.1489
C -1.3407 -0.2441 0.1370
C 0.0361 -0.2620 -0.5061
C 0.9716 -1.3789 -0.0688
C 1.8392 -0.5143 0.4632
Br 3.4780 -0.7230 1.3397
C 1.0751 0.7337 0.1140
H -2.2901 1.0324 -1.1454
H -1.6614 1.7734 0.1546
H -1.2248 -0.3263 1.2199
H -1.9030 -1.1220 -0.1854
H -0.0484 -0.1567 -1.5906
H 0.9377 -2.4535 -0.1579
H 0.7050 1.3048 0.9659
H 1.5699 1.3987 -0.5912

### CS(=O)(=O)[C@@H]1C[C@@H](Br)C(=O)O1, C5H7BrO4S

Frequencies (harmonic, cm-1): 51, 61, 82, 158, 182, 186, 206, 239, 314, 342, 367, 444, 506, 520, 537, 677, 707, 754, 775, 792, 886, 965, 975, 983, 992, 1051, 1106, 1140, 1176, 1196, 1223, 1285, 1303, 1331, 1350, 1355, 1382, 1458, 1464, 1496, 1886, 3064, 3089, 3121, 3137, 3153, 3170, 3184
Zero-point energy: 79.8 kcal/mol
Entropy at 298.15 K (vibrations below 60 cm^-1 counted as 60): 445.5 J/(mol K)
Rotational constants (GHz): 1.678, 0.377, 0.340

18
CS(=O)(=O)[C@@H]1C[C@@H](Br)C(=O)O1 C5H7BrO4S
C 2.2795 -0.6188 1.1889
S 0.9169 0.4906 1.0778
O 1.3805 1.8368 1.2355
O -0.1495 -0.0121 1.8965
C 0.3725 0.3322 -0.6348
C -0.9509 1.0788 -0.8124
C -1.9693 -0.0151 -0.5408
Br -3.5638 0.1249 -1.6093
C -1.2262 -1.3092 -0.8348
O -1.6492 -2.4078 -0.9768
O 0.1202 -1.0327 -0.9163
H 1.9403 -1.6179 0.9329
H 2.6063 -0.5754 2.2253
H 3.0704 -0.2778 0.5267
H 1.1783 0.6853 -1.2738
H -1.0285 1.4274 -1.8399
H -1.0413 1.9293 -0.1420
H -2.2861 -0.0384 0.4972